Calculated conformers (isolated molecules, atoms numbered as in the SMILES, hydrogens last, ±0.1 kcal/mol)

**C#C/C=C/C(=O)CCC**

conformer: shape, energy above the lowest (kcal/mol)
- 1: C3-C4-C5-O6 0°; C4-C5-C7-C8 180°; C5-C7-C8-C9 180°, 0.00
- 2: C3-C4-C5-O6 -2°; C4-C5-C7-C8 -172°; C5-C7-C8-C9 71°, 0.02
- 3: C3-C4-C5-O6 180°; C4-C5-C7-C8 180°; C5-C7-C8-C9 180°, 0.29
- 4: C3-C4-C5-O6 178°; C4-C5-C7-C8 -173°; C5-C7-C8-C9 72°, 0.37
- 5: C3-C4-C5-O6 3°; C4-C5-C7-C8 69°; C5-C7-C8-C9 64°, 0.70

**C#C/C=C\C(=O)CCC**

- 1: C3-C4-C5-O6 -180°; C4-C5-C7-C8 180°; C5-C7-C8-C9 180°, 0.00
- 2: C3-C4-C5-O6 -176°; C4-C5-C7-C8 174°; C5-C7-C8-C9 -72°, 0.15
- 3: C3-C4-C5-O6 -180°; C4-C5-C7-C8 81°; C5-C7-C8-C9 -177°, 0.33
- 4: C3-C4-C5-O6 2°; C4-C5-C7-C8 174°; C5-C7-C8-C9 -72°, 1.42
- 5: C3-C4-C5-O6 0°; C4-C5-C7-C8 180°; C5-C7-C8-C9 -180°, 1.42

**COOCC(=O)CNC(C)=O**

- 1: C1-O2-O3-C4 166°; O2-O3-C4-C5 -73°; O3-C4-C5-O6 166°; C4-C5-C7-N8 -176°; C5-C7-N8-C9 -172°, 0.00
- 2: C1-O2-O3-C4 -116°; O2-O3-C4-C5 -68°; O3-C4-C5-O6 162°; C4-C5-C7-N8 -175°; C5-C7-N8-C9 175°, 0.53
- 3: C1-O2-O3-C4 -116°; O2-O3-C4-C5 -69°; O3-C4-C5-O6 164°; C4-C5-C7-N8 -175°; C5-C7-N8-C9 179°, 0.80
- 4: C1-O2-O3-C4 -110°; O2-O3-C4-C5 -64°; O3-C4-C5-O6 155°; C4-C5-C7-N8 -163°; C5-C7-N8-C9 70°, 1.09
- 5: C1-O2-O3-C4 138°; O2-O3-C4-C5 -71°; O3-C4-C5-O6 -12°; C4-C5-C7-N8 173°; C5-C7-N8-C9 -175°, 1.38

**CN(C)[C@@H](F)C[Si](C)(C)C**

- 1: C1-N2-C4-F5 65°; N2-C4-C6-Si7 58°; C4-C6-Si7-C8 -79°, 0.00
- 2: C1-N2-C4-F5 64°; N2-C4-C6-Si7 179°; C4-C6-Si7-C8 -40°, 1.30
- 3: C1-N2-C4-F5 178°; N2-C4-C6-Si7 -53°; C4-C6-Si7-C8 77°, 4.26

**Clc1ccc(C2CCC2)cc1**

- 1: C4-C5-C6-C7 127°, 0.00
- 2: C4-C5-C6-C7 -16°, 1.55

**O=S(=O)(Nc1cnno1)c1cn[nH]n1**

- 1: O1-S2-N4-C5 178°; S2-N4-C5-C6 31°; O1-S2-C10-C11 126°, 0.00
- 2: O1-S2-N4-C5 179°; S2-N4-C5-C6 -23°; O1-S2-C10-C11 10°, 0.49
- 3: O1-S2-N4-C5 171°; S2-N4-C5-C6 -168°; O1-S2-C10-C11 133°, 2.87